## Geometry, computed (gas phase, Å, at the energy minimum)

### N[C@H]1CCCC[C@@H]1C(F)F, C7H13F2N

23
N[C@H]1CCCC[C@@H]1C(F)F
H 2.074 0.458 0.259
H 1.417 -1.955 -0.303
H 1.727 1.743 -0.889
C -1.922 -0.048 1.346
F -2.395 -1.214 1.876
C -0.569 -0.279 0.713
H 0.342 2.912 0.951
H 0.584 0.113 -2.383
H -0.688 1.448 -0.534
H 0.830 1.723 1.938
C 1.354 0.795 -0.496
H 0.082 -0.642 1.518
H 0.626 -2.307 -1.830
N 0.090 1.997 1.301
C 0.015 1.038 0.197
C 0.713 -1.559 -1.041
C 1.256 -0.250 -1.600
H -1.025 -2.269 0.037
H 2.232 -0.401 -2.063
C -0.644 -1.340 -0.384
F -2.826 0.344 0.401
H -1.362 -1.013 -1.140
H -1.913 0.705 2.127

Rotational constants (GHz): 1.868, 1.023, 0.780

### N[C@H]1CCCC[C@H]1CCO, C8H17NO

27
N[C@H]1CCCC[C@H]1CCO
C 1.537 -1.245 2.204
C 0.446 -0.253 0.104
C 0.742 -1.500 0.934
H 1.297 -2.215 0.320
O 2.823 -0.695 1.956
H -1.362 2.683 0.519
H -1.407 0.268 1.069
C -0.373 0.643 -2.098
H 0.974 -0.605 2.890
H -2.095 -0.936 -0.710
H 1.400 0.247 -0.112
C -0.700 1.996 -0.011
H 1.720 -2.187 2.716
H -1.218 -2.299 -0.792
H -1.402 2.535 -1.981
H 0.596 -1.239 -1.792
C -1.277 1.637 -1.375
H 2.708 0.182 1.588
N -1.375 -1.407 -1.242
H -0.798 0.363 -3.062
C -0.452 0.748 0.831
H -0.010 1.029 1.789
H 0.250 2.520 -0.155
C -0.142 -0.621 -1.274
H -2.277 1.210 -1.251
H 0.593 1.119 -2.286
H -0.199 -1.979 1.221

Rotational constants (GHz): 2.121, 0.834, 0.710

### N[C@H]1CCCC[C@H]1OC(=O)[C@H]1NN[C@H]2SCCCN[C@@H]21, C13H24N4O2S

44
N[C@H]1CCCC[C@H]1OC(=O)[C@H]1NN[C@H]2SCCCN[C@@H]21
C 0.997 -4.322 -0.924
O 2.369 0.527 0.960
C -0.264 2.214 0.470
C 0.581 -2.101 0.225
C 1.643 -1.493 -0.684
S -2.855 1.698 -0.567
H -0.487 1.220 0.892
N -0.738 -1.948 -0.388
H -1.193 2.094 3.037
H 0.029 -4.303 -1.426
N -0.582 2.007 -1.891
H -4.240 1.625 1.285
H 1.255 -5.367 -0.748
C -3.161 1.764 1.220
H -1.434 -2.423 0.172
H -3.424 3.172 2.792
C 2.042 -3.666 -1.821
H 2.603 -1.520 -0.168
O 1.314 -0.103 -0.936
H -1.016 -0.974 -0.427
H 0.781 -2.072 -2.546
C -1.334 3.042 2.495
C 1.695 0.786 -0.004
C 0.892 -3.586 0.409
H -0.582 0.986 -1.837
H 2.507 -1.705 -2.626
H 1.371 2.036 -2.325
C -2.754 3.052 1.938
C -1.241 2.496 -0.690
H 0.599 3.281 1.955
N -0.298 3.245 1.488
C 1.099 2.154 -0.266
H 3.030 -3.770 -1.363
H 1.836 -3.676 0.953
N 0.759 2.480 -1.654
H 0.657 -1.605 1.199
H 1.788 2.895 0.136
C 1.733 -2.184 -2.027
H -2.697 0.906 1.707
H -1.350 3.575 -0.778
H -2.901 3.918 1.291
H 0.122 -4.035 1.040
H -1.235 3.850 3.219
H 2.086 -4.170 -2.786

Rotational constants (GHz): 0.543, 0.194, 0.181